Calculated bonds broken and formed (isolated molecules, 298.15 K, bond dissociation enthalpies in kcal/mol, ±0.5 kcal/mol)

CC(=O)Oc1ccc(C)cc1 + methane, C -> CCC(=O)Oc1ccc(C)cc1 + hydrogen, [H][H]; broken C-H in CC(=O)Oc1ccc(C)cc1 98.5, C-H in methane, C 104.7; formed C-C in CCC(=O)Oc1ccc(C)cc1 86.7, H-H in hydrogen, [H][H] 104.1; ΔH 203.2 - 190.8 = 12.4 kcal/mol